**Enthalpies of isomers, calculated (isolated molecules, 298.15 K, from a machine-learned potential, ±0.2 kcal/mol)**

C8H10O5:

| isomer | ΔH relative to the lowest isomer listed (kcal/mol) |
| --- | --- |
| COC(=O)[C@H]1C[C@@H](C(C)=O)OC1=O | 0.0 |
| COC(=O)[C@H]1C[C@H](C(C)=O)OC1=O | 0.7 |

C11H11Br:

| isomer | ΔH relative to the lowest isomer listed (kcal/mol) |
| --- | --- |
| C=C(Br)/C=C/c1ccc(C)cc1 | 0.0 |
| C=C(Br)/C=C\c1ccc(C)cc1 | 5.2 |